Relaxed molecules: calculated positions (Å); atoms in the order of the SMILES, hydrogens last

atom x y z
C1 -3.38 -0.02 0.90
P2 -1.91 0.88 1.53
C3 -1.52 -0.20 2.97
C4 -0.65 0.25 0.35
C5 -0.77 0.84 -1.06
C6 0.56 0.46 -1.71
C7 1.60 0.50 -0.57
S8 2.58 -1.02 -0.48
C9 3.39 -0.88 -2.08
O10 1.63 -2.16 -0.59
C11 0.78 0.63 0.74
H12 -4.20 0.09 1.61
H13 -3.17 -1.08 0.75
H14 -3.70 0.42 -0.05
H15 -0.60 0.13 3.44
H16 -2.32 -0.11 3.71
H17 -1.42 -1.25 2.68
H18 -0.71 -0.84 0.28
H19 -1.62 0.46 -1.61
H20 -0.87 1.93 -0.99
H21 0.84 1.12 -2.54
H22 0.49 -0.56 -2.09
H23 2.33 1.31 -0.67
H24 4.02 0.01 -2.08
H25 2.63 -0.84 -2.86
H26 4.00 -1.77 -2.20
H27 0.81 1.67 1.07
H28 1.19 0.01 1.54

Bonds of each atom but hydrogen, with their lengths:
C1: P2 1.84, H12 1.09, H13 1.09, H14 1.09
P2: C1 1.84, C3 1.84, C4 1.84
C3: P2 1.84, H15 1.08, H16 1.09, H17 1.09
C4: P2 1.84, C5 1.53, C11 1.53, H18 1.09
C5: C4 1.53, C6 1.53, H19 1.08, H20 1.10
C6: C5 1.53, C7 1.54, H21 1.10, H22 1.09
C7: C6 1.54, S8 1.81, C11 1.55, H23 1.09
S8: C7 1.81, C9 1.80, O10 1.49
C9: S8 1.80, H24 1.09, H25 1.09, H26 1.09
O10: S8 1.49
C11: C4 1.53, C7 1.55, H27 1.09, H28 1.09

Double bond: S8=O10

SMILES: CP(C)[C@H]1CC[C@H]([S@](C)=O)C1


atom x y z
C1 -0.18 -2.06 2.10
C2 0.25 -2.35 0.70
O3 1.16 -3.04 0.34
O4 -0.56 -1.66 -0.19
C5 -0.30 -1.81 -1.52
N6 -0.84 -1.08 -2.39
C7 -1.72 -0.04 -2.03
O8 -2.89 -0.22 -1.85
C9 -1.06 1.33 -1.98
C10 -0.15 1.43 -0.78
C11 -0.68 1.76 0.47
C12 0.13 1.79 1.60
C13 1.46 1.46 1.46
F14 2.25 1.47 2.56
C15 2.03 1.13 0.25
C16 1.21 1.12 -0.88
H17 0.43 -2.64 2.78
H18 -0.06 -1.00 2.29
H19 -1.23 -2.31 2.21
H20 0.38 -2.61 -1.77
H21 -0.49 1.47 -2.90
H22 -1.85 2.07 -1.93
H23 -1.73 2.00 0.55
H24 -0.27 2.05 2.57
H25 3.08 0.89 0.19
H26 1.63 0.86 -1.84

Bonds of each atom but hydrogen, with their lengths:
C1: C2 1.49, H17 1.08, H18 1.08, H19 1.08
C2: C1 1.49, O3 1.20, O4 1.39
O3: C2 1.20
O4: C2 1.39, C5 1.36
C5: O4 1.36, N6 1.26, H20 1.08
N6: C5 1.26, C7 1.41
C7: N6 1.41, O8 1.20, C9 1.52
O8: C7 1.20
C9: C7 1.52, C10 1.51, H21 1.09, H22 1.08
C10: C9 1.51, C11 1.40, C16 1.40
C11: C10 1.40, C12 1.39, H23 1.08
C12: C11 1.39, C13 1.38, H24 1.08
C13: C12 1.38, F14 1.35, C15 1.38
F14: C13 1.35
C15: C13 1.38, C16 1.40, H25 1.08
C16: C10 1.40, C15 1.40, H26 1.08

Double bonds: C2=O3, C5=N6, C7=O8
Aromatic bonds: C10:C11, C10:C16, C11:C12, C12:C13, C13:C15, C15:C16

SMILES: CC(=O)O/C=N\C(=O)Cc1ccc(F)cc1


atom x y z
C1 0.35 0.82 -1.96
C2 1.13 1.35 -0.78
N3 0.58 2.56 -0.16
C4 0.31 2.00 1.05
O5 -0.20 2.42 2.05
C6 0.91 0.65 0.61
C7 0.03 -0.56 0.65
C8 0.54 -1.81 0.30
C9 -0.31 -2.91 0.30
N10 -1.61 -2.85 0.62
C11 -2.08 -1.65 0.96
C12 -1.32 -0.49 0.99
H13 0.42 1.51 -2.80
H14 0.75 -0.14 -2.28
H15 -0.70 0.69 -1.70
H16 2.19 1.46 -1.02
H17 0.42 3.49 -0.51
H18 1.85 0.45 1.12
H19 1.58 -1.93 0.03
H20 0.07 -3.89 0.02
H21 -3.13 -1.62 1.22
H22 -1.77 0.45 1.30

Bonds of each atom but hydrogen, with their lengths:
C1: C2 1.51, H13 1.09, H14 1.09, H15 1.09
C2: C1 1.51, N3 1.47, C6 1.57, H16 1.09
N3: C2 1.47, C4 1.36, H17 1.01
C4: N3 1.36, O5 1.20, C6 1.54
O5: C4 1.20
C6: C2 1.57, C4 1.54, C7 1.50, H18 1.09
C7: C6 1.50, C8 1.39, C12 1.39
C8: C7 1.39, C9 1.39, H19 1.08
C9: C8 1.39, N10 1.34, H20 1.09
N10: C9 1.34, C11 1.33
C11: N10 1.33, C12 1.39, H21 1.08
C12: C7 1.39, C11 1.39, H22 1.09

Double bond: C4=O5
Aromatic bonds: C7:C8, C7:C12, C8:C9, C9:N10, N10:C11, C11:C12

SMILES: C[C@H]1NC(=O)[C@H]1c1ccncc1


atom x y z
O1 -1.58 1.21 1.32
C2 -0.50 0.69 1.14
C3 0.77 1.37 1.58
C4 1.40 2.10 0.41
C5 2.86 2.45 0.47
C6 2.38 1.40 -0.49
C7 -0.38 -0.65 0.45
C8 -1.68 -1.11 -0.20
O9 -2.70 -1.29 0.76
C10 -1.48 -2.43 -0.88
C11 -2.08 -2.71 -2.18
O12 -0.69 -2.37 -2.07
H13 0.52 2.06 2.38
H14 1.48 0.63 1.95
H15 0.76 2.83 -0.06
H16 3.17 3.40 0.07
H17 3.41 2.12 1.34
H18 2.62 0.37 -0.26
H19 2.37 1.63 -1.54
H20 -0.05 -1.38 1.19
H21 0.41 -0.59 -0.30
H22 -1.98 -0.37 -0.95
H23 -2.82 -0.43 1.18
H24 -1.25 -3.26 -0.22
H25 -2.28 -3.73 -2.47
H26 -2.69 -1.95 -2.64

Bonds of each atom but hydrogen, with their lengths:
O1: C2 1.21
C2: O1 1.21, C3 1.51, C7 1.51
C3: C2 1.51, C4 1.52, H13 1.09, H14 1.09
C4: C3 1.52, C5 1.50, C6 1.50, H15 1.08
C5: C4 1.50, C6 1.50, H16 1.08, H17 1.08
C6: C4 1.50, C5 1.50, H18 1.08, H19 1.07
C7: C2 1.51, C8 1.52, H20 1.09, H21 1.09
C8: C7 1.52, O9 1.41, C10 1.50, H22 1.10
O9: C8 1.41, H23 0.96
C10: C8 1.50, C11 1.46, O12 1.43, H24 1.09
C11: C10 1.46, O12 1.44, H25 1.08, H26 1.08
O12: C10 1.43, C11 1.44

Double bond: O1=C2

SMILES: O=C(CC1CC1)C[C@H](O)[C@H]1CO1


atom x y z
F1 0.77 -3.43 -1.64
C2 1.28 -2.30 -1.15
C3 0.50 -1.34 -0.65
C4 1.07 -0.12 -0.12
C5 0.38 0.92 0.40
C6 -1.06 0.99 0.52
C7 -1.66 2.06 1.06
Cl8 -3.37 2.18 1.22
H9 2.36 -2.27 -1.20
H10 -0.57 -1.49 -0.66
H11 2.15 -0.04 -0.15
H12 0.94 1.77 0.76
H13 -1.67 0.17 0.18
H14 -1.13 2.92 1.43

Bonds of each atom but hydrogen, with their lengths:
F1: C2 1.33
C2: F1 1.33, C3 1.33, H9 1.08
C3: C2 1.33, C4 1.45, H10 1.08
C4: C3 1.45, C5 1.35, H11 1.08
C5: C4 1.35, C6 1.45, H12 1.08
C6: C5 1.45, C7 1.34, H13 1.08
C7: C6 1.34, Cl8 1.72, H14 1.08
Cl8: C7 1.72

Double bonds: C2=C3, C4=C5, C6=C7

SMILES: F/C=C/C=C\C=C\Cl


atom x y z
Cl1 1.53 3.17 -1.02
C2 1.61 1.46 -1.59
C3 1.05 0.54 -0.57
C4 -0.04 -0.19 -0.79
C5 -0.66 -1.11 0.19
C6 -0.39 -1.00 1.67
C7 -1.70 -0.56 1.13
Br8 -3.27 -1.59 1.50
H9 2.66 1.27 -1.79
H10 1.06 1.42 -2.53
H11 1.57 0.50 0.38
H12 -0.54 -0.12 -1.75
H13 -0.87 -2.11 -0.17
H14 -0.37 -1.93 2.23
H15 0.28 -0.23 2.03
H16 -1.92 0.49 1.09

Bonds of each atom but hydrogen, with their lengths:
Cl1: C2 1.80
C2: Cl1 1.80, C3 1.48, H9 1.09, H10 1.09
C3: C2 1.48, C4 1.33, H11 1.08
C4: C3 1.33, C5 1.48, H12 1.08
C5: C4 1.48, C6 1.51, C7 1.51, H13 1.08
C6: C5 1.51, C7 1.48, H14 1.09, H15 1.08
C7: C5 1.51, C6 1.48, Br8 1.91, H16 1.07
Br8: C7 1.91

Double bond: C3=C4

SMILES: ClC/C=C/[C@H]1C[C@@H]1Br